**Calculated conformers of CC(C)[C@H]1CCO[C@H](NCc2c[nH]nn2)C1 (isolated molecules, atoms numbered as in the SMILES, hydrogens last, from a machine-learned potential, ±0.004 eV)**

{"conformer": "1", "shape": "C1-C2-C4-C5 -67°; O7-C8-N9-C10 55°; C8-N9-C10-C11 -80°; N9-C10-C11-C12 110°; C2 on C4 equatorial; N9 on C8 axial", "delta_e_ev": 0.000}
{"conformer": "2", "shape": "C1-C2-C4-C5 -67°; O7-C8-N9-C10 51°; C8-N9-C10-C11 -172°; N9-C10-C11-C12 -116°; C2 on C4 equatorial; N9 on C8 axial", "delta_e_ev": 0.006}
{"conformer": "3", "shape": "C1-C2-C4-C5 70°; O7-C8-N9-C10 52°; C8-N9-C10-C11 78°; N9-C10-C11-C12 26°; C2 on C4 equatorial; N9 on C8 axial", "delta_e_ev": 0.047}
{"conformer": "4", "shape": "C1-C2-C4-C5 57°; O7-C8-N9-C10 170°; C8-N9-C10-C11 98°; N9-C10-C11-C12 43°; C2 on C4 equatorial; N9 on C8 axial", "delta_e_ev": 0.048}
{"conformer": "5", "shape": "C1-C2-C4-C5 -68°; O7-C8-N9-C10 172°; C8-N9-C10-C11 -175°; N9-C10-C11-C12 -30°; C2 on C4 equatorial; N9 on C8 axial", "delta_e_ev": 0.107}